Computed tautomers (gas phase, 298.15 K, ±0.016 to 0.04 eV)

{"tautomer_a": "C=CC=CC=C(C)O", "tautomer_b": "C=CC=CCC(C)=O", "delta_h_a_to_b_ev": -0.201, "delta_g_a_to_b_ev": -0.221}
{"tautomer_a": "C=CCC=CC(C)=O", "tautomer_b": "C=CC=CCC(C)=O", "delta_h_a_to_b_ev": -0.100, "delta_g_a_to_b_ev": -0.100}
{"tautomer_a": "CC=CC=CC(C)=O", "tautomer_b": "C=CC=CCC(C)=O", "delta_h_a_to_b_ev": 0.219, "delta_g_a_to_b_ev": 0.214}
{"tautomer_a": "C=CC=CCC(=C)O", "tautomer_b": "C=CC=CCC(C)=O", "delta_h_a_to_b_ev": -0.485, "delta_g_a_to_b_ev": -0.511}
{"tautomer_a": "C=C(O)NC=C=Cc1ccccc1", "tautomer_b": "CC(=O)NC=C=Cc1ccccc1", "delta_h_a_to_b_ev": -1.066, "delta_g_a_to_b_ev": -1.082}
{"tautomer_a": "CC(O)=NC=C=Cc1ccccc1", "tautomer_b": "CC(=O)NC=C=Cc1ccccc1", "delta_h_a_to_b_ev": -0.533, "delta_g_a_to_b_ev": -0.566}
{"tautomer_a": "N#CC(O)C=C(N)O", "tautomer_b": "N#CC(O)CC(N)=O", "delta_h_a_to_b_ev": -1.033, "delta_g_a_to_b_ev": -1.028}
{"tautomer_a": "N#CC(O)CC(=N)O", "tautomer_b": "N#CC(O)CC(N)=O", "delta_h_a_to_b_ev": -0.617, "delta_g_a_to_b_ev": -0.626}
{"tautomer_a": "N=C1C=CC=NC1C(=O)O", "tautomer_b": "Nc1cccnc1C(=O)O", "delta_h_a_to_b_ev": -1.511, "delta_g_a_to_b_ev": -1.491}
{"tautomer_a": "N=C1CC=CN=C1C(=O)O", "tautomer_b": "Nc1cccnc1C(=O)O", "delta_h_a_to_b_ev": -1.549, "delta_g_a_to_b_ev": -1.515}
{"tautomer_a": "N#CC(N)(C=C(N)O)C(F)F", "tautomer_b": "N#CC(N)(CC(N)=O)C(F)F", "delta_h_a_to_b_ev": -0.997, "delta_g_a_to_b_ev": -0.984}
{"tautomer_a": "N#CC(N)(CC(=N)O)C(F)F", "tautomer_b": "N#CC(N)(CC(N)=O)C(F)F", "delta_h_a_to_b_ev": -0.629, "delta_g_a_to_b_ev": -0.642}
{"tautomer_a": "COc1cccc(N=C(O)C=C(O)O)c1", "tautomer_b": "COc1cccc(NC(=O)CC(=O)O)c1", "delta_h_a_to_b_ev": -0.902, "delta_g_a_to_b_ev": -0.944}
{"tautomer_a": "COc1cccc(N=C(O)CC(=O)O)c1", "tautomer_b": "COc1cccc(NC(=O)CC(=O)O)c1", "delta_h_a_to_b_ev": -0.541, "delta_g_a_to_b_ev": -0.548}
{"tautomer_a": "COc1cccc(NC(=O)C=C(O)O)c1", "tautomer_b": "COc1cccc(NC(=O)CC(=O)O)c1", "delta_h_a_to_b_ev": -0.387, "delta_g_a_to_b_ev": -0.423}
{"tautomer_a": "COc1cccc(NC(O)=CC(=O)O)c1", "tautomer_b": "COc1cccc(NC(=O)CC(=O)O)c1", "delta_h_a_to_b_ev": -0.332, "delta_g_a_to_b_ev": -0.366}
{"tautomer_a": "CCOc1c(C(F)(F)F)n[nH]c1N(O)C(=O)C1(CC)CCCO1", "tautomer_b": "CCOc1c(N(O)C(=O)C2(CC)CCCO2)n[nH]c1C(F)(F)F", "delta_h_a_to_b_ev": -0.112, "delta_g_a_to_b_ev": -0.089}
{"tautomer_a": "C=C1N=CC(SC)=CN1", "tautomer_b": "CSc1cnc(C)nc1", "delta_h_a_to_b_ev": -0.999, "delta_g_a_to_b_ev": -1.002}